Calculated positions (Å) and forces (kJ/mol/Å, ±0.9), distorted molecules. Atoms in the order of the SMILES, hydrogens last

## C=CO[C@H](/C=C/CF)CO

Energy above the relaxed shape: 133.3 kJ/mol

Positions:
C1 0.574 1.857 1.591
C2 0.397 2.152 0.313
O3 -0.265 1.379 -0.494
C4 -0.939 0.213 -0.044
C5 -0.098 -0.965 0.203
C6 1.230 -1.013 -0.177
C7 2.034 -2.191 0.078
F8 1.359 -3.206 0.780
C9 -1.976 -0.111 -1.207
O10 -2.842 0.918 -1.341
H11 0.241 1.021 2.098
H12 1.140 2.687 2.213
H13 0.656 3.019 -0.200
H14 -1.454 0.456 0.765
H15 -0.449 -1.766 0.708
H16 1.680 -0.211 -0.709
H17 2.494 -2.678 -0.881
H18 2.947 -1.977 0.680
H19 -2.577 -1.030 -0.822
H20 -1.455 -0.411 -2.040
H21 -2.394 1.703 -1.501

Forces:
C1 250.0 428.5 137.7
C2 -22.1 -80.4 202.4
O3 -124.7 -167.6 -285.1
C4 81.2 -106.7 -423.9
C5 442.2 212.2 -197.4
C6 -331.0 -23.2 69.4
C7 247.7 -213.2 -53.0
F8 12.0 68.3 -53.6
C9 -30.7 -175.3 448.7
O10 -255.4 -74.5 -19.9
H11 -50.4 -147.8 64.2
H12 -121.3 -190.7 -117.6
H13 82.6 141.7 -31.2
H14 -239.0 103.7 351.7
H15 -137.6 -221.5 144.0
H16 32.8 55.2 -24.8
H17 -112.0 79.2 135.5
H18 -63.3 13.7 -18.1
H19 88.5 142.2 -71.3
H20 117.7 -39.3 -212.9
H21 132.6 195.4 -44.8

Bond to hydrogen, length, relaxed length, force on H away from its neighbour:
C1–H11 1.033 1.077 167.4
C1–H12 1.182 1.078 -254.0
C2–H13 1.040 1.081 154.1
C4–H14 0.989 1.093 437.5
C5–H15 1.010 1.084 295.5
C6–H16 1.062 1.084 68.0
C7–H17 1.170 1.090 -188.1
C7–H18 1.114 1.092 -59.0
C9–H19 1.164 1.089 -181.6
C9–H20 1.027 1.095 243.8
O10–H21 0.918 0.961 239.6

## FC(F)(F)COCOCc1cccs1

Energy above the relaxed shape: 37.8 kJ/mol

Positions:
F1 0.233 -2.676 -0.261
C2 1.410 -2.261 0.207
F3 1.722 -3.031 1.250
F4 2.326 -2.476 -0.745
C5 1.396 -0.797 0.568
O6 0.402 -0.607 1.542
C7 0.516 0.618 2.212
O8 0.380 1.732 1.387
C9 -0.916 1.876 0.804
C10 -1.018 1.248 -0.548
C11 -1.627 0.073 -0.891
C12 -1.462 -0.257 -2.263
C13 -0.753 0.677 -2.832
S14 -0.239 1.957 -1.908
H15 2.387 -0.536 0.949
H16 1.197 -0.222 -0.338
H17 -0.266 0.592 2.973
H18 1.502 0.716 2.669
H19 -1.671 1.433 1.459
H20 -1.094 2.949 0.746
H21 -2.146 -0.546 -0.176
H22 -1.862 -1.145 -2.727
H23 -0.449 0.684 -3.976

Forces:
F1 -1.9 -0.6 -1.2
C2 0.0 3.5 1.0
F3 1.0 -1.6 1.1
F4 0.7 -0.7 -0.9
C5 -0.2 0.3 1.3
O6 0.7 -1.0 0.0
C7 -1.1 2.3 -0.7
O8 0.4 0.2 0.9
C9 -6.4 -7.5 2.6
C10 -12.2 3.3 52.1
C11 -17.2 -3.3 57.7
C12 -157.8 -179.9 188.2
C13 236.8 115.0 -641.9
S14 11.5 57.0 89.7
H15 0.2 -0.5 0.1
H16 0.0 -0.2 -0.4
H17 0.5 -0.1 -0.7
H18 0.8 -0.3 0.3
H19 1.4 1.4 0.8
H20 0.3 0.2 0.5
H21 -0.5 2.2 7.2
H22 7.9 9.8 -7.4
H23 -64.9 0.1 249.6

Bond to hydrogen, length, relaxed length, force on H away from its neighbour:
C5–H15 1.093 1.093 0.1
C5–H16 1.091 1.091 0.2
C7–H17 1.091 1.091 -0.8
C7–H18 1.091 1.091 0.8
C9–H19 1.093 1.093 -1.1
C9–H20 1.089 1.089 0.1
C11–H21 1.079 1.079 3.8
C12–H22 1.079 1.079 -7.8
C13–H23 1.184 1.076 -257.9

## CC(=O)N[C@H]1C(=O)N[C@@H]1C(N)=O

Energy above the relaxed shape: 211.3 kJ/mol

Positions:
C1 1.583 -1.487 2.445
C2 0.948 -1.063 1.126
O3 1.693 -1.138 0.047
N4 -0.205 -0.636 1.124
C5 -0.919 -0.159 -0.087
C6 -2.205 0.666 0.182
O7 -3.250 0.387 0.792
N8 -1.806 1.708 -0.452
C9 -0.424 1.161 -0.734
C10 -0.084 1.134 -2.187
N11 1.011 0.296 -2.430
O12 -0.588 1.670 -3.029
H13 1.962 -2.551 2.244
H14 0.868 -1.441 3.267
H15 2.394 -0.956 2.647
H16 -0.897 -0.549 2.013
H17 -1.006 -0.997 -0.707
H18 -2.145 2.505 -0.923
H19 0.375 1.610 -0.161
H20 1.407 -0.315 -1.704
H21 1.245 0.235 -3.433

Forces:
C1 -313.3 -375.0 -165.4
C2 865.9 -232.6 -197.2
O3 -235.6 35.0 267.2
N4 -945.5 345.4 180.3
C5 91.1 100.5 166.0
C6 -362.5 -379.0 286.7
O7 188.8 47.3 -96.4
N8 394.4 168.5 -188.3
C9 -121.3 6.7 44.0
C10 614.0 -613.5 543.4
N11 -34.4 35.9 -27.9
O12 -514.4 529.9 -659.3
H13 -72.6 134.4 56.3
H14 16.7 -22.3 -0.4
H15 325.3 246.9 70.6
H16 261.8 -53.1 -243.5
H17 -38.4 -85.4 -131.3
H18 -106.6 68.7 -2.8
H19 6.4 31.2 19.4
H20 -16.5 29.0 -43.5
H21 -3.5 -18.5 122.3

Bond to hydrogen, length, relaxed length, force on H away from its neighbour:
C1–H13 1.147 1.086 -158.5
C1–H14 1.090 1.087 -12.2
C1–H15 0.990 1.088 413.2
N4–H16 1.130 1.006 -356.0
C5–H17 1.046 1.090 149.4
N8–H18 0.986 1.007 93.5
C9–H19 1.081 1.091 28.0
N11–H20 1.028 1.011 -54.3
N11–H21 1.032 1.004 -118.6

## O=C(/C=C/F)Cc1ccncc1

Energy above the relaxed shape: 581.4 kJ/mol

Positions:
O1 2.359 -1.054 -1.110
C2 1.602 -0.341 -0.839
C3 1.894 1.031 -0.135
C4 3.159 1.176 0.526
F5 3.393 2.266 1.198
C6 0.357 -0.308 -1.469
C7 -0.918 -0.359 -0.453
C8 -0.971 -1.330 0.536
C9 -1.978 -1.369 1.439
N10 -2.835 -0.243 1.578
C11 -2.822 0.644 0.620
C12 -1.679 0.639 -0.118
H13 1.229 1.717 -0.016
H14 3.850 0.371 0.419
H15 0.099 0.425 -2.073
H16 0.231 -1.301 -2.093
H17 -0.137 -2.354 0.279
H18 -2.104 -2.330 2.131
H19 -3.347 1.412 0.832
H20 -1.755 1.469 -1.007

Forces:
O1 1198.2 -1145.8 -291.3
C2 -742.0 1345.8 391.8
C3 754.8 -478.3 183.6
C4 -545.0 -102.5 -302.6
F5 91.6 50.3 54.9
C6 -677.9 -621.7 110.3
C7 498.9 -207.5 47.4
C8 304.3 -521.5 -216.8
C9 -139.9 0.7 220.5
N10 -64.5 -421.7 102.0
C11 472.8 -466.4 195.6
C12 -279.3 676.6 -695.5
H13 -406.8 397.4 53.6
H14 97.9 5.1 47.8
H15 -26.8 374.5 -269.7
H16 34.6 175.9 104.4
H17 -266.1 286.1 130.1
H18 11.2 259.0 -124.4
H19 -373.8 515.4 46.7
H20 57.9 -121.4 211.6

Bond to hydrogen, length, relaxed length, force on H away from its neighbour:
C3–H13 0.963 1.080 570.7
C4–H14 1.066 1.079 54.8
C6–H15 0.984 1.092 451.5
C6–H16 1.180 1.087 -207.0
C8–H17 1.345 1.082 -407.5
C9–H18 1.191 1.081 -282.5
C11–H19 0.954 1.082 630.9
C12–H20 1.219 1.082 -240.7